**Heats of reaction (computed, isolated molecules, 298.15 K, ±0.8 kcal/mol)**

| reaction | ΔH (kcal/mol) | Gibbs energy of reaction (kcal/mol) | log10 K |
| --- | --- | --- | --- |
| CN(C)c1ccc(C=O)c(F)c1 + hydroxylamine, NO = CN(C)c1ccc(C=NO)c(F)c1 + water, O | -11.8 | -10.5 | 7.7 |
| CN(C)c1ccc(C=O)c(F)c1 + methane, C = formaldehyde, C=O + Cc1ccc(N(C)C)cc1F | 13.1 | 11.6 | -8.5 |
| CN(C)c1ccc(C=O)c(F)c1 + nitric acid, O[N+](=O)[O-] = CN(C)c1ccc(C=O)c(F)c1[N+](=O)[O-] + water, O | -18.8 | -17.0 | 12.4 |
| CN(C)c1ccc(C=O)c(F)c1 + chlorine, ClCl = CN(C)c1ccc(C=O)c(F)c1Cl + hydrogen chloride, Cl | -22.6 | -21.4 | 15.7 |
| CN(C)c1ccc(C=O)c(F)c1 + chlorine, ClCl = CN(CCl)c1ccc(C=O)c(F)c1 + hydrogen chloride, Cl | -31.7 | -30.7 | 22.5 |
| CN(C)c1ccc(C=O)c(F)c1 + hydrogen, [H][H] = CN(C)c1ccc(CO)c(F)c1 | -12.7 | -4.2 | 3.1 |
| CN(C)c1ccc(C=O)c(F)c1 + methylamine, CN = CN=Cc1ccc(N(C)C)cc1F + water, O | -4.7 | -3.3 | 2.4 |
| CN(C)c1ccc(C=O)c(F)c1 + methanol, CO = COC(O)c1ccc(N(C)C)cc1F | -6.5 | 6.2 | -4.6 |
| CN(C)c1ccc(CN)cc1C1CC1 + hydrogen, [H][H] = CCCc1cc(CN)ccc1N(C)C | -36.5 | -29.0 | 21.2 |
| CN(C)c1ccc(CN)cc1C1CC1 + chlorine, ClCl = CN(C)c1ccc(CN)cc1C1(Cl)CC1 + hydrogen chloride, Cl | -29.7 | -28.8 | 21.1 |
| CN(C)c1ccc(CN)cc1C1CC1 + nitric acid, O[N+](=O)[O-] = CN(C)c1c(C2CC2)cc(CN)cc1[N+](=O)[O-] + water, O | -27.6 | -26.0 | 19.1 |
| CN(C)c1ccc(CN)cc1C1CC1 + chlorine, ClCl = CN(C)c1ccc(CN)c(Cl)c1C1CC1 + hydrogen chloride, Cl | -30.0 | -28.6 | 21.0 |
| CN(C)c1ccc(CN)cc1C1CC1 + chlorine, ClCl = CN(C)c1c(Cl)cc(CN)cc1C1CC1 + hydrogen chloride, Cl | -26.9 | -27.0 | 19.8 |
| CN(C)c1ccc(CN)cc1C1CC1 + hydrogen, [H][H] = CC(C)c1cc(CN)ccc1N(C)C | -37.0 | -29.0 | 21.2 |
| CN(C)c1ccc(CN)cc1C1CC1 + nitric acid, O[N+](=O)[O-] = CN(C)c1ccc(CN)c([N+](=O)[O-])c1C1CC1 + water, O | -29.5 | -27.2 | 19.9 |
| CN(C)c1ccc(CN)cc1C1CC1 + chlorine, ClCl = CN(C)c1ccc(C(N)Cl)cc1C1CC1 + hydrogen chloride, Cl | -34.8 | -33.6 | 24.6 |
| CN(C)c1ccc(CO)cc1Cl + chlorine, ClCl = CN(CCl)c1ccc(CO)cc1Cl + hydrogen chloride, Cl | -33.6 | -33.0 | 24.2 |
| CN(C)c1ccc(CO)cc1Cl + nitric acid, O[N+](=O)[O-] = CN(C)c1ccc(CO)c([N+](=O)[O-])c1Cl + water, O | -23.4 | -22.1 | 16.2 |
| CN(C)c1ccc(CO)cc1Cl + methane, C = methanol, CO + Cc1ccc(N(C)C)c(Cl)c1 | 4.7 | 2.3 | -1.7 |
| CN(C)c1ccc(CO)cc1Cl + chlorine, ClCl = CN(C)c1c(Cl)cc(CO)cc1Cl + hydrogen chloride, Cl | -25.0 | -25.1 | 18.4 |
| CN(C)c1ccc(CO)cc1Cl + nitric acid, O[N+](=O)[O-] = CN(C)c1cc([N+](=O)[O-])c(CO)cc1Cl + water, O | -30.0 | -27.7 | 20.3 |
| CN(C)c1ccc(CO)cc1Cl + chlorine, ClCl = CN(C)c1cc(Cl)c(CO)cc1Cl + hydrogen chloride, Cl | -29.7 | -28.8 | 21.1 |
| CN(C)c1ccc(CO)cc1Cl + chlorine, ClCl = CN(C)c1ccc(C(O)Cl)cc1Cl + hydrogen chloride, Cl | -32.9 | -31.9 | 23.4 |
| CN(C)c1ccc(CO)cc1Cl = CN(C)c1ccc(C=O)cc1Cl + hydrogen, [H][H] | 13.3 | 5.0 | -3.7 |